Enthalpies of homolysis, calculated (isolated molecules, 298.15 K, ±3 kJ/mol)

COC(=O)c1ccc2ccc(C(N)=O)cc2n1

bond	radicals formed	enthalpy of homolysis (kJ/mol)
C-H	COC(=O)c1[c]cc2ccc(C(N)=O)cc2n1 + hydrogen atom ([H])	481.7
C-H	COC(=O)c1ccc2ccc(C(N)=O)[c]c2n1 + hydrogen atom ([H])	473.5
C-H	COC(=O)c1ccc2[c]cc(C(N)=O)cc2n1 + hydrogen atom ([H])	473.4
C-H	COC(=O)c1c[c]c2ccc(C(N)=O)cc2n1 + hydrogen atom ([H])	472.4
C-H	COC(=O)c1ccc2c[c]c(C(N)=O)cc2n1 + hydrogen atom ([H])	470.2
N-H	COC(=O)c1ccc2ccc(C([NH])=O)cc2n1 + hydrogen atom ([H])	464.5
C-C	COC(=O)c1ccc2cc[c]cc2n1 + N[C]=O	422.0
C-O	methoxy radical (C[O]) + NC(=O)c1ccc2ccc([C]=O)nc2c1	420.8
C-C	CO[C]=O + NC(=O)c1ccc2cc[c]nc2c1	415.6
C-H	[CH2]OC(=O)c1ccc2ccc(C(N)=O)cc2n1 + hydrogen atom ([H])	414.8
C-N	COC(=O)c1ccc2ccc([C]=O)cc2n1 + amino radical ([NH2])	413.0
C-O	methyl radical ([CH3]) + NC(=O)c1ccc2ccc(C([O])=O)nc2c1	367.5

COC(=O)c1ccc2ccc(C)cc2n1

bond	radicals formed	enthalpy of homolysis (kJ/mol)
C-H	COC(=O)c1ccc2ccc(C)[c]c2n1 + hydrogen atom ([H])	481.6
C-H	COC(=O)c1[c]cc2ccc(C)cc2n1 + hydrogen atom ([H])	481.2
C-H	COC(=O)c1ccc2[c]cc(C)cc2n1 + hydrogen atom ([H])	472.2
C-H	COC(=O)c1ccc2c[c]c(C)cc2n1 + hydrogen atom ([H])	471.9
C-H	COC(=O)c1c[c]c2ccc(C)cc2n1 + hydrogen atom ([H])	471.1
C-C	COC(=O)c1ccc2cc[c]cc2n1 + methyl radical ([CH3])	435.1
C-O	methoxy radical (C[O]) + Cc1ccc2ccc([C]=O)nc2c1	419.4
C-C	CO[C]=O + Cc1ccc2cc[c]nc2c1	415.0
C-H	[CH2]OC(=O)c1ccc2ccc(C)cc2n1 + hydrogen atom ([H])	414.3
C-H	[CH2]c1ccc2ccc(C(=O)OC)nc2c1 + hydrogen atom ([H])	373.5
C-O	methyl radical ([CH3]) + Cc1ccc2ccc(C([O])=O)nc2c1	365.2

COC(=O)c1ccc2ccc(C)nc2c1

bond	radicals formed	enthalpy of homolysis (kJ/mol)
C-H	COC(=O)c1[c]c2nc(C)ccc2cc1 + hydrogen atom ([H])	484.6
C-H	COC(=O)c1[c]cc2ccc(C)nc2c1 + hydrogen atom ([H])	478.9
C-H	COC(=O)c1c[c]c2ccc(C)nc2c1 + hydrogen atom ([H])	472.8
C-H	COC(=O)c1ccc2c[c]c(C)nc2c1 + hydrogen atom ([H])	471.5
C-H	COC(=O)c1ccc2[c]cc(C)nc2c1 + hydrogen atom ([H])	470.4
C-C	CO[C]=O + Cc1ccc2cc[c]cc2n1	450.5
C-O	methoxy radical (C[O]) + Cc1ccc2ccc([C]=O)cc2n1	420.3
C-C	COC(=O)c1ccc2cc[c]nc2c1 + methyl radical ([CH3])	415.9
C-H	[CH2]OC(=O)c1ccc2ccc(C)nc2c1 + hydrogen atom ([H])	414.8
C-H	[CH2]c1ccc2ccc(C(=O)OC)cc2n1 + hydrogen atom ([H])	380.0
C-O	methyl radical ([CH3]) + Cc1ccc2ccc(C([O])=O)cc2n1	367.1

COC(=O)c1ccc2ccc(C3CC3)nc2c1

bond	radicals formed	enthalpy of homolysis (kJ/mol)
C-H	COC(=O)c1[c]c2nc(C3CC3)ccc2cc1 + hydrogen atom ([H])	484.3
C-H	COC(=O)c1[c]cc2ccc(C3CC3)nc2c1 + hydrogen atom ([H])	478.9
C-H	COC(=O)c1c[c]c2ccc(C3CC3)nc2c1 + hydrogen atom ([H])	472.7
C-H	COC(=O)c1ccc2c[c]c(C3CC3)nc2c1 + hydrogen atom ([H])	472.6
C-H	COC(=O)c1ccc2[c]cc(C3CC3)nc2c1 + hydrogen atom ([H])	470.4
C-C	COC(=O)c1ccc2cc[c]nc2c1 + [CH]1CC1	461.8
C-H	COC(=O)c1ccc2ccc(C3[CH]C3)nc2c1 + hydrogen atom ([H])	455.8
C-C	CO[C]=O + [c]1ccc2ccc(C3CC3)nc2c1	450.4
C-H	COC(=O)c1ccc2ccc([C]3CC3)nc2c1 + hydrogen atom ([H])	421.9
C-O	methoxy radical (C[O]) + O=[C]c1ccc2ccc(C3CC3)nc2c1	420.0
C-H	[CH2]OC(=O)c1ccc2ccc(C3CC3)nc2c1 + hydrogen atom ([H])	414.8
C-O	methyl radical ([CH3]) + [O]C(=O)c1ccc2ccc(C3CC3)nc2c1	366.8

COC(=O)c1ccc2ccc(C=O)nc2c1

bond	radicals formed	enthalpy of homolysis (kJ/mol)
C-H	COC(=O)c1[c]c2nc(C=O)ccc2cc1 + hydrogen atom ([H])	485.7
C-H	COC(=O)c1ccc2c[c]c(C=O)nc2c1 + hydrogen atom ([H])	482.7
C-H	COC(=O)c1[c]cc2ccc(C=O)nc2c1 + hydrogen atom ([H])	479.3
C-H	COC(=O)c1c[c]c2ccc(C=O)nc2c1 + hydrogen atom ([H])	474.4
C-H	COC(=O)c1ccc2[c]cc(C=O)nc2c1 + hydrogen atom ([H])	471.8
C-C	CO[C]=O + O=Cc1ccc2cc[c]cc2n1	450.1
C-O	methoxy radical (C[O]) + O=[C]c1ccc2ccc(C=O)nc2c1	422.6
C-H	[CH2]OC(=O)c1ccc2ccc(C=O)nc2c1 + hydrogen atom ([H])	415.8
C-H	COC(=O)c1ccc2ccc([C]=O)nc2c1 + hydrogen atom ([H])	391.5
C-C	COC(=O)c1ccc2cc[c]nc2c1 + formyl radical ([CH]=O)	389.6
C-O	methyl radical ([CH3]) + [O]C(=O)c1ccc2ccc(C=O)nc2c1	370.5

COC(=O)c1ccc2ccc(CO)cc2n1

bond	radicals formed	enthalpy of homolysis (kJ/mol)
C-H	COC(=O)c1ccc2ccc(CO)[c]c2n1 + hydrogen atom ([H])	481.8
C-H	COC(=O)c1[c]cc2ccc(CO)cc2n1 + hydrogen atom ([H])	481.3
C-H	COC(=O)c1ccc2c[c]c(CO)cc2n1 + hydrogen atom ([H])	476.1
C-H	COC(=O)c1ccc2[c]cc(CO)cc2n1 + hydrogen atom ([H])	472.4
C-H	COC(=O)c1c[c]c2ccc(CO)cc2n1 + hydrogen atom ([H])	471.6
O-H	COC(=O)c1ccc2ccc(C[O])cc2n1 + hydrogen atom ([H])	441.6
C-O	methoxy radical (C[O]) + O=[C]c1ccc2ccc(CO)cc2n1	420.0
C-C	COC(=O)c1ccc2cc[c]cc2n1 + [CH2]O	417.6
C-C	CO[C]=O + OCc1ccc2cc[c]nc2c1	415.2
C-H	[CH2]OC(=O)c1ccc2ccc(CO)cc2n1 + hydrogen atom ([H])	414.5
C-O	methyl radical ([CH3]) + [O]C(=O)c1ccc2ccc(CO)cc2n1	366.2
C-H	COC(=O)c1ccc2ccc([CH]O)cc2n1 + hydrogen atom ([H])	344.7
C-O	[CH2]c1ccc2ccc(C(=O)OC)nc2c1 + hydroxyl radical ([OH])	338.5

COC(=O)c1ccc2ccc(F)cc2n1

bond	radicals formed	enthalpy of homolysis (kJ/mol)
C-F	COC(=O)c1ccc2cc[c]cc2n1 + fluorine atom ([F])	528.8
C-H	COC(=O)c1ccc2ccc(F)[c]c2n1 + hydrogen atom ([H])	493.3
C-H	COC(=O)c1ccc2c[c]c(F)cc2n1 + hydrogen atom ([H])	482.9
C-H	COC(=O)c1[c]cc2ccc(F)cc2n1 + hydrogen atom ([H])	482.2
C-H	COC(=O)c1ccc2[c]cc(F)cc2n1 + hydrogen atom ([H])	474.7
C-H	COC(=O)c1c[c]c2ccc(F)cc2n1 + hydrogen atom ([H])	471.9
C-O	methoxy radical (C[O]) + O=[C]c1ccc2ccc(F)cc2n1	420.8
C-H	[CH2]OC(=O)c1ccc2ccc(F)cc2n1 + hydrogen atom ([H])	414.8
C-C	CO[C]=O + Fc1ccc2cc[c]nc2c1	414.6
C-O	methyl radical ([CH3]) + [O]C(=O)c1ccc2ccc(F)cc2n1	367.4

COC(=O)c1ccc2ccc(N)cc2n1

bond	radicals formed	enthalpy of homolysis (kJ/mol)
C-H	COC(=O)c1ccc2ccc(N)[c]c2n1 + hydrogen atom ([H])	485.1
C-H	COC(=O)c1[c]cc2ccc(N)cc2n1 + hydrogen atom ([H])	481.8
C-H	COC(=O)c1ccc2c[c]c(N)cc2n1 + hydrogen atom ([H])	474.0
C-H	COC(=O)c1ccc2[c]cc(N)cc2n1 + hydrogen atom ([H])	472.5
C-H	COC(=O)c1c[c]c2ccc(N)cc2n1 + hydrogen atom ([H])	470.5
C-N	COC(=O)c1ccc2cc[c]cc2n1 + amino radical ([NH2])	440.4
C-O	methoxy radical (C[O]) + Nc1ccc2ccc([C]=O)nc2c1	418.5
C-C	CO[C]=O + Nc1ccc2cc[c]nc2c1	414.2
C-H	[CH2]OC(=O)c1ccc2ccc(N)cc2n1 + hydrogen atom ([H])	413.9
N-H	COC(=O)c1ccc2ccc([NH])cc2n1 + hydrogen atom ([H])	382.0
C-O	methyl radical ([CH3]) + Nc1ccc2ccc(C([O])=O)nc2c1	363.9